Bond dissociation enthalpy by substituent (calculated, gas phase, 298.15 K, ±2 kJ/mol)

substituent: molecule; product; bond dissociation enthalpy (kJ/mol)
- vinyl: C=CCOCCc1ccccc1; C=C[CH]OCCc1ccccc1 + [H]; 338
- formyl: O=CCOCCc1ccccc1; O=C[CH]OCCc1ccccc1 + [H]; 347
- phenyl: c1ccc(CCOCc2ccccc2)cc1; [CH](OCCc1ccccc1)c1ccccc1 + [H]; 353
- acetyl: CC(=O)COCCc1ccccc1; CC(=O)[CH]OCCc1ccccc1 + [H]; 354
- ethynyl: C#CCOCCc1ccccc1; C#C[CH]OCCc1ccccc1 + [H]; 358
- cyano: N#CCOCCc1ccccc1; N#C[CH]OCCc1ccccc1 + [H]; 368
- methoxycarbonyl: COC(=O)COCCc1ccccc1; COC(=O)[CH]OCCc1ccccc1 + [H]; 368
- carboxy: O=C(O)COCCc1ccccc1; O=C(O)[CH]OCCc1ccccc1 + [H]; 370
- carbamoyl: NC(=O)COCCc1ccccc1; NC(=O)[CH]OCCc1ccccc1 + [H]; 380
- methylthio: CSCOCCc1ccccc1; CS[CH]OCCc1ccccc1 + [H]; 389
- cyclopropyl: c1ccc(CCOCC2CC2)cc1; [CH](OCCc1ccccc1)C1CC1 + [H]; 390
- nitro: O=[N+]([O-])COCCc1ccccc1; O=[N+]([O-])[CH]OCCc1ccccc1 + [H]; 390
- dimethylamino: CN(C)COCCc1ccccc1; CN(C)[CH]OCCc1ccccc1 + [H]; 392
- mercapto: SCOCCc1ccccc1; S[CH]OCCc1ccccc1 + [H]; 394
- methyl: CCOCCc1ccccc1; C[CH]OCCc1ccccc1 + [H]; 398
- carboxymethyl: O=C(O)CCOCCc1ccccc1; O=C(O)C[CH]OCCc1ccccc1 + [H]; 398
- benzyl: c1ccc(CCOCCc2ccccc2)cc1; [CH](Cc1ccccc1)OCCc1ccccc1 + [H]; 399
- trifluoromethyl: FC(F)(F)COCCc1ccccc1; FC(F)(F)[CH]OCCc1ccccc1 + [H]; 399
- hydroxymethyl: OCCOCCc1ccccc1; OC[CH]OCCc1ccccc1 + [H]; 400
- ethyl: CCCOCCc1ccccc1; CC[CH]OCCc1ccccc1 + [H]; 400
- isopropyl: CC(C)COCCc1ccccc1; CC(C)[CH]OCCc1ccccc1 + [H]; 400
- amino: NCOCCc1ccccc1; N[CH]OCCc1ccccc1 + [H]; 401
- tert-butyl: CC(C)(C)COCCc1ccccc1; CC(C)(C)[CH]OCCc1ccccc1 + [H]; 401
- H: COCCc1ccccc1; [CH2]OCCc1ccccc1 + [H]; 403
- hydroxy: OCOCCc1ccccc1; O[CH]OCCc1ccccc1 + [H]; 403
- chloro: ClCOCCc1ccccc1; Cl[CH]OCCc1ccccc1 + [H]; 404
- acetamido: CC(=O)NCOCCc1ccccc1; CC(=O)N[CH]OCCc1ccccc1 + [H]; 405
- aminomethyl: NCCOCCc1ccccc1; NC[CH]OCCc1ccccc1 + [H]; 405
- bromo: BrCOCCc1ccccc1; Br[CH]OCCc1ccccc1 + [H]; 406
- methylsulfonyl: CS(=O)(=O)COCCc1ccccc1; CS(=O)(=O)[CH]OCCc1ccccc1 + [H]; 408
- methoxy: COCOCCc1ccccc1; CO[CH]OCCc1ccccc1 + [H]; 410
- fluoro: FCOCCc1ccccc1; F[CH]OCCc1ccccc1 + [H]; 415
- acetoxy: CC(=O)OCOCCc1ccccc1; CC(=O)O[CH]OCCc1ccccc1 + [H]; 417